Computed positions (Å) and forces (eV/Å, ±0.009), distorted molecules. Atoms in the order of the SMILES, hydrogens last

# C=CO[C@@H]([SiH3])/C=C\[S@](C)=O

Energy above the relaxed shape: 1.023 eV

| atom | x (Å) | y (Å) | z (Å) | Fx (eV/Å) | Fy (eV/Å) | Fz (eV/Å) |
| --- | --- | --- | --- | --- | --- | --- |
| C1 | 0.191 | -1.234 | 2.857 | 0.026 | -0.009 | 0.018 |
| C2 | -0.999 | -0.636 | 2.813 | 0.037 | 0.013 | -0.045 |
| O3 | -1.618 | -0.090 | 1.732 | -0.070 | 0.080 | -0.251 |
| C4 | -0.898 | -0.153 | 0.495 | 1.178 | 0.192 | 1.128 |
| Si5 | -1.986 | 0.419 | -0.846 | -3.849 | -4.352 | 0.022 |
| C6 | 0.187 | 0.876 | 0.484 | 0.491 | 0.003 | 0.423 |
| C7 | 1.321 | 0.909 | -0.223 | 0.074 | 0.027 | -0.047 |
| S8 | 1.969 | -0.404 | -1.217 | 0.057 | -0.018 | 0.000 |
| C9 | 1.854 | 0.464 | -2.789 | 0.001 | -0.027 | -0.022 |
| O10 | 0.987 | -1.514 | -1.264 | -0.017 | 0.025 | 0.015 |
| H11 | 0.527 | -1.622 | 3.806 | -0.004 | 0.000 | -0.030 |
| H12 | 0.833 | -1.358 | 1.999 | -0.005 | 0.002 | 0.007 |
| H13 | -1.620 | -0.526 | 3.690 | -0.012 | 0.004 | -0.018 |
| H14 | -0.505 | -1.156 | 0.324 | -0.173 | 0.053 | -0.236 |
| H15 | -2.817 | 1.506 | -0.560 | -0.370 | 1.672 | 0.319 |
| H16 | -3.204 | -0.862 | -0.846 | 1.707 | 1.897 | -0.047 |
| H17 | -1.510 | 0.265 | -2.155 | 0.954 | 0.351 | -1.244 |
| H18 | -0.024 | 1.735 | 1.113 | -0.010 | 0.031 | 0.025 |
| H19 | 2.001 | 1.749 | -0.139 | -0.018 | 0.028 | -0.031 |
| H20 | 2.455 | 1.369 | -2.746 | 0.007 | 0.015 | 0.004 |
| H21 | 2.247 | -0.212 | -3.546 | -0.018 | 0.015 | 0.023 |
| H22 | 0.808 | 0.692 | -2.980 | 0.015 | -0.001 | -0.013 |

# C/N=C(\C)CC1CCC1

Energy above the relaxed shape: 0.496 eV

| atom | x (Å) | y (Å) | z (Å) | Fx (eV/Å) | Fy (eV/Å) | Fz (eV/Å) |
| --- | --- | --- | --- | --- | --- | --- |
| C1 | -0.350 | 0.032 | -3.103 | -0.299 | -0.203 | -0.292 |
| N2 | -0.420 | 0.079 | -1.651 | -5.499 | -4.059 | -4.157 |
| C3 | 0.409 | 0.689 | -1.089 | 7.328 | 5.382 | 5.425 |
| C4 | 1.611 | 1.473 | -1.718 | -0.825 | -0.599 | -0.304 |
| C5 | 0.450 | 0.813 | 0.464 | -0.578 | -0.418 | -0.694 |
| C6 | -0.611 | -0.034 | 1.122 | 0.107 | 0.065 | 0.186 |
| C7 | -0.622 | -0.112 | 2.666 | -0.041 | -0.013 | 0.020 |
| C8 | -1.003 | -1.604 | 2.542 | -0.021 | 0.003 | 0.004 |
| C9 | -0.459 | -1.570 | 1.097 | -0.008 | -0.017 | -0.009 |
| H10 | 0.615 | -0.342 | -3.455 | -0.021 | 0.001 | 0.064 |
| H11 | -1.130 | -0.626 | -3.476 | 0.027 | 0.016 | -0.033 |
| H12 | -0.502 | 1.022 | -3.542 | -0.010 | -0.030 | 0.063 |
| H13 | 1.234 | 2.146 | -2.489 | 0.080 | 0.047 | -0.032 |
| H14 | 2.190 | 2.051 | -1.003 | -0.214 | -0.122 | 0.163 |
| H15 | 2.282 | 0.766 | -2.210 | 0.017 | 0.029 | -0.009 |
| H16 | 1.438 | 0.518 | 0.837 | 0.001 | -0.041 | -0.216 |
| H17 | 0.334 | 1.865 | 0.750 | -0.027 | -0.028 | -0.187 |
| H18 | -1.596 | 0.238 | 0.747 | -0.026 | 0.006 | -0.004 |
| H19 | 0.389 | 0.000 | 3.065 | -0.012 | 0.003 | -0.009 |
| H20 | -1.293 | 0.551 | 3.209 | 0.003 | -0.006 | 0.006 |
| H21 | -2.085 | -1.734 | 2.552 | 0.009 | -0.003 | 0.001 |
| H22 | -0.555 | -2.303 | 3.243 | 0.003 | -0.014 | 0.010 |
| H23 | -0.994 | -2.115 | 0.325 | 0.003 | -0.002 | 0.007 |
| H24 | 0.596 | -1.851 | 1.068 | 0.006 | 0.003 | -0.004 |

# CC(=O)C[C@@H]1C(=O)NC(=O)[C@H]1CN

Energy above the relaxed shape: 0.391 eV

| atom | x (Å) | y (Å) | z (Å) | Fx (eV/Å) | Fy (eV/Å) | Fz (eV/Å) |
| --- | --- | --- | --- | --- | --- | --- |
| C1 | 0.559 | -3.525 | -0.855 | 1.073 | -0.327 | 1.721 |
| C2 | 0.640 | -2.042 | -0.539 | -0.156 | -1.362 | -1.664 |
| O3 | 1.690 | -1.484 | -0.429 | 1.436 | 0.676 | 0.571 |
| C4 | -0.625 | -1.285 | -0.609 | -1.378 | 0.650 | 1.820 |
| C5 | -0.431 | 0.227 | -0.454 | -0.642 | -1.011 | -1.715 |
| C6 | 0.414 | 0.742 | -1.587 | 1.665 | 1.900 | 2.642 |
| O7 | 0.454 | 0.472 | -2.727 | -0.364 | -0.861 | -2.287 |
| N8 | 1.266 | 1.736 | -0.996 | -0.968 | -1.058 | -0.566 |
| C9 | 1.125 | 1.828 | 0.363 | 0.917 | 1.181 | -0.262 |
| O10 | 1.663 | 2.667 | 1.066 | -0.307 | -0.555 | -0.163 |
| C11 | 0.173 | 0.763 | 0.778 | 0.130 | -0.583 | 2.742 |
| C12 | -0.834 | 1.335 | 1.812 | 0.507 | -0.639 | -0.138 |
| N13 | -1.530 | 2.469 | 1.227 | -1.303 | -0.777 | 0.232 |
| H14 | -0.195 | -3.981 | -0.223 | -0.226 | -0.168 | 0.004 |
| H15 | 1.534 | -4.033 | -0.637 | -0.850 | 0.625 | -0.325 |
| H16 | 0.280 | -3.681 | -1.870 | -0.203 | -0.003 | -0.866 |
| H17 | -1.265 | -1.645 | 0.238 | 0.280 | 0.181 | -0.643 |
| H18 | -1.173 | -1.516 | -1.516 | 0.026 | -0.081 | -0.220 |
| H19 | -1.379 | 0.721 | -0.603 | -0.591 | 0.150 | -0.021 |
| H20 | 1.916 | 2.245 | -1.562 | 0.202 | 0.290 | 0.045 |
| H21 | 0.775 | -0.026 | 1.289 | -0.302 | 0.608 | -0.318 |
| H22 | -1.541 | 0.519 | 2.075 | 0.218 | 0.627 | -0.204 |
| H23 | -0.289 | 1.610 | 2.723 | 0.020 | -0.193 | -0.134 |
| H24 | -2.350 | 2.667 | 1.796 | 0.172 | 0.068 | -0.308 |
| H25 | -0.964 | 3.283 | 1.255 | 0.645 | 0.662 | 0.057 |

# CC(=O)c1cccc(/C=C\CCO)c1

Energy above the relaxed shape: 0.433 eV

| atom | x (Å) | y (Å) | z (Å) | Fx (eV/Å) | Fy (eV/Å) | Fz (eV/Å) |
| --- | --- | --- | --- | --- | --- | --- |
| C1 | -2.325 | 0.128 | 3.736 | -0.734 | -0.597 | -0.219 |
| C2 | -0.822 | 0.149 | 3.737 | -1.102 | -0.332 | -2.597 |
| O3 | -0.192 | 0.050 | 4.737 | 1.168 | -0.014 | 1.778 |
| C4 | -0.158 | 0.224 | 2.378 | 0.552 | 0.318 | 0.511 |
| C5 | 1.253 | 0.243 | 2.359 | -0.033 | -0.325 | 0.745 |
| C6 | 1.947 | 0.303 | 1.187 | -0.715 | 0.245 | -1.603 |
| C7 | 1.244 | 0.379 | -0.035 | -0.312 | -0.182 | -0.494 |
| C8 | -0.164 | 0.343 | -0.075 | 0.951 | -0.056 | 3.012 |
| C9 | -0.947 | 0.373 | -1.254 | -2.198 | 1.058 | -2.047 |
| C10 | -0.761 | -0.223 | -2.451 | 1.517 | -0.807 | 1.451 |
| C11 | 0.380 | -1.186 | -2.791 | -1.517 | 1.069 | -0.342 |
| C12 | 1.310 | -0.563 | -3.791 | 0.036 | 0.676 | -1.404 |
| O13 | 1.918 | 0.672 | -3.353 | -0.543 | -0.647 | 0.024 |
| C14 | -0.868 | 0.306 | 1.193 | 2.128 | -0.199 | -1.187 |
| H15 | -2.639 | 0.095 | 4.771 | -0.182 | -0.075 | 0.100 |
| H16 | -2.724 | 1.036 | 3.278 | 0.013 | -0.106 | -0.055 |
| H17 | -2.754 | -0.763 | 3.184 | 0.628 | 0.999 | 0.573 |
| H18 | 1.809 | 0.157 | 3.285 | -0.299 | 0.092 | 0.081 |
| H19 | 3.013 | 0.313 | 1.121 | 0.456 | 0.000 | 0.320 |
| H20 | 1.788 | 0.453 | -0.993 | -0.249 | -0.023 | 0.685 |
| H21 | -1.881 | 1.008 | -1.180 | 1.030 | -0.824 | -0.028 |
| H22 | -1.493 | -0.085 | -3.189 | -0.872 | 0.240 | -0.958 |
| H23 | -0.067 | -2.093 | -3.205 | 0.190 | -0.012 | -0.075 |
| H24 | 0.920 | -1.423 | -1.921 | 0.600 | -0.466 | 1.189 |
| H25 | 0.732 | -0.363 | -4.733 | 0.569 | -0.206 | 0.602 |
| H26 | 2.128 | -1.250 | -4.030 | -0.070 | 0.273 | 0.032 |
| H27 | 1.191 | 1.280 | -3.163 | 0.224 | -0.167 | -0.043 |
| H28 | -1.916 | 0.258 | 1.191 | -1.235 | 0.071 | -0.053 |

# N#CC[C@@H](N)B(O)O

Energy above the relaxed shape: 0.351 eV

| atom | x (Å) | y (Å) | z (Å) | Fx (eV/Å) | Fy (eV/Å) | Fz (eV/Å) |
| --- | --- | --- | --- | --- | --- | --- |
| N1 | 1.047 | -0.561 | -2.615 | -0.297 | 2.386 | 1.997 |
| C2 | 0.915 | 0.314 | -1.821 | 0.309 | -3.532 | -2.563 |
| C3 | 0.669 | 1.190 | -0.728 | 1.061 | 1.189 | 2.229 |
| C4 | -0.295 | 0.623 | 0.362 | 0.957 | -1.875 | -2.522 |
| N5 | -1.578 | 0.493 | -0.333 | -1.671 | -0.227 | 0.759 |
| B6 | 0.141 | -0.791 | 0.997 | -0.581 | 2.443 | 1.812 |
| O7 | 0.663 | -1.824 | 0.389 | 0.826 | -1.525 | -2.607 |
| O8 | -0.062 | -0.862 | 2.357 | -0.007 | -0.427 | -0.256 |
| H9 | 1.650 | 1.429 | -0.222 | -0.805 | -0.145 | -0.691 |
| H10 | 0.255 | 2.110 | -1.121 | -0.114 | 0.249 | 0.042 |
| H11 | -0.393 | 1.343 | 1.121 | -0.148 | 0.987 | 0.857 |
| H12 | -1.669 | -0.308 | -0.968 | 0.510 | 0.346 | 0.398 |
| H13 | -2.273 | 0.323 | 0.406 | 0.077 | 0.133 | -0.654 |
| H14 | 0.782 | -1.706 | -0.585 | -0.051 | -0.246 | 1.166 |
| H15 | 0.161 | -1.746 | 2.676 | -0.068 | 0.247 | 0.035 |

# [SiH3][C@@H]1CC[C@H]1c1cccs1

Energy above the relaxed shape: 1.270 eV

| atom | x (Å) | y (Å) | z (Å) | Fx (eV/Å) | Fy (eV/Å) | Fz (eV/Å) |
| --- | --- | --- | --- | --- | --- | --- |
| Si1 | -1.841 | 2.084 | -0.001 | -0.114 | 1.385 | 0.820 |
| C2 | -0.157 | 1.504 | 0.274 | 1.260 | -2.343 | 1.874 |
| C3 | 1.112 | 2.171 | -0.222 | -0.563 | 3.531 | -0.039 |
| C4 | 1.806 | 0.883 | -0.518 | -4.531 | 0.305 | -0.242 |
| C5 | 0.348 | 0.209 | -0.494 | -0.116 | 1.617 | -3.424 |
| C6 | 0.134 | -1.129 | -0.022 | -0.001 | -2.446 | 1.182 |
| C7 | -0.451 | -2.240 | -0.612 | 0.501 | 0.920 | -0.903 |
| C8 | -0.405 | -3.416 | 0.207 | -1.852 | -1.131 | -1.767 |
| C9 | 0.054 | -3.217 | 1.450 | 1.009 | 3.427 | -2.024 |
| S10 | 0.745 | -1.599 | 1.540 | -0.741 | -0.274 | 0.371 |
| H11 | -2.051 | 2.295 | -1.373 | -0.184 | 0.335 | -1.601 |
| H12 | -2.087 | 3.374 | 0.721 | 0.025 | -0.298 | -0.120 |
| H13 | -2.784 | 1.113 | 0.405 | -0.864 | -0.925 | 0.546 |
| H14 | -0.042 | 1.233 | 1.397 | -0.098 | 0.504 | -1.537 |
| H15 | 0.880 | 2.803 | -1.116 | 0.277 | -0.750 | 0.305 |
| H16 | 1.500 | 2.922 | 0.500 | 0.350 | -0.707 | -0.373 |
| H17 | 2.338 | 0.760 | -1.370 | 1.717 | -0.297 | -2.462 |
| H18 | 2.236 | 0.529 | 0.303 | 2.435 | -1.402 | 3.346 |
| H19 | -0.025 | 0.218 | -1.608 | 0.399 | 0.198 | 1.900 |
| H20 | -0.776 | -2.163 | -1.681 | 0.061 | -0.386 | 1.229 |
| H21 | -0.828 | -4.389 | -0.154 | 0.514 | 1.037 | 0.475 |
| H22 | 0.307 | -3.856 | 2.178 | 0.517 | -2.300 | 2.443 |

# C=C(C)[C@@H]1C(=O)OC[C@@H]1CF

Energy above the relaxed shape: 2.110 eV

| atom | x (Å) | y (Å) | z (Å) | Fx (eV/Å) | Fy (eV/Å) | Fz (eV/Å) |
| --- | --- | --- | --- | --- | --- | --- |
| C1 | 1.216 | -1.810 | 0.785 | -0.286 | -1.141 | -1.493 |
| C2 | 0.778 | -1.122 | -0.260 | 0.455 | 0.260 | -1.973 |
| C3 | 0.498 | -1.822 | -1.631 | -4.800 | 3.487 | 3.011 |
| C4 | 0.645 | 0.406 | -0.306 | 2.211 | -3.689 | -0.176 |
| C5 | 1.204 | 1.082 | 0.822 | 6.779 | 1.122 | 7.267 |
| O6 | 2.214 | 0.836 | 1.624 | -4.356 | 0.282 | -4.264 |
| O7 | 0.567 | 2.223 | 1.116 | -0.406 | 0.317 | 0.324 |
| C8 | -0.568 | 2.340 | 0.274 | -0.109 | -2.575 | -0.158 |
| C9 | -0.672 | 0.884 | -0.245 | -7.715 | 2.208 | -2.036 |
| C10 | -1.723 | 0.109 | 0.648 | 2.498 | -0.350 | -0.591 |
| F11 | -2.946 | 0.701 | 0.659 | -0.302 | 0.419 | -0.457 |
| H12 | 1.314 | -2.882 | 0.655 | -0.020 | 0.036 | 0.200 |
| H13 | 1.582 | -1.376 | 1.652 | 0.335 | 0.764 | 1.491 |
| H14 | 1.041 | -1.438 | -2.412 | 1.382 | 0.729 | -1.733 |
| H15 | 0.564 | -2.807 | -1.452 | 0.614 | -3.534 | 0.067 |
| H16 | -0.672 | -1.638 | -1.846 | 2.471 | -0.295 | 0.089 |
| H17 | 1.203 | 0.762 | -1.145 | 0.204 | 0.320 | -0.916 |
| H18 | -0.306 | 2.954 | -0.532 | -0.060 | 1.402 | -0.953 |
| H19 | -1.501 | 2.547 | 0.778 | 0.234 | 0.761 | 0.333 |
| H20 | -1.289 | 0.936 | -1.210 | 1.315 | -0.128 | 0.712 |
| H21 | -1.782 | -0.901 | 0.201 | -0.224 | 0.361 | 0.837 |
| H22 | -1.321 | 0.176 | 1.653 | -0.219 | -0.758 | 0.419 |

# CS/C=C(/O)CCF

Energy above the relaxed shape: 3.222 eV

| atom | x (Å) | y (Å) | z (Å) | Fx (eV/Å) | Fy (eV/Å) | Fz (eV/Å) |
| --- | --- | --- | --- | --- | --- | --- |
| C1 | -0.890 | 1.879 | 1.899 | 12.534 | -2.975 | -18.136 |
| S2 | -1.969 | 1.066 | 0.604 | -0.308 | -0.789 | 0.552 |
| C3 | -0.956 | 0.849 | -0.808 | 1.811 | -1.384 | -0.477 |
| C4 | -0.151 | -0.232 | -1.202 | -2.497 | 2.870 | 0.937 |
| O5 | 0.554 | -0.271 | -2.341 | 0.625 | 2.083 | -2.228 |
| C6 | -0.002 | -1.437 | -0.417 | -0.212 | -1.904 | 3.192 |
| C7 | 1.387 | -1.544 | 0.266 | -0.080 | -4.239 | -1.986 |
| F8 | 1.588 | -0.579 | 1.125 | 0.338 | 2.285 | 1.658 |
| H9 | 0.090 | 1.229 | 1.863 | -2.104 | 1.461 | 1.077 |
| H10 | -1.383 | 2.055 | 2.554 | -10.145 | 3.095 | 14.806 |
| H11 | -0.659 | 2.874 | 1.329 | 0.015 | -1.575 | 1.421 |
| H12 | -0.942 | 1.716 | -1.430 | 0.101 | 0.419 | -0.640 |
| H13 | 0.553 | 0.601 | -2.905 | -0.358 | -2.359 | 2.056 |
| H14 | -0.275 | -2.383 | -0.877 | 0.544 | 0.070 | -0.854 |
| H15 | -0.693 | -1.496 | 0.445 | -0.114 | 0.875 | -0.439 |
| H16 | 2.076 | -1.477 | -0.595 | 0.436 | -0.105 | 0.782 |
| H17 | 1.553 | -2.579 | 0.871 | -0.587 | 2.172 | -1.722 |